A relaxed molecule: calculated positions (bohr); atoms in the order of the SMILES, hydrogens last

**O=C(O)CCC(=S)OC(F)(F)F**

17
O=C(O)CCC(=S)OC(F)(F)F
O 3.192 0.855 3.339
C 1.076 0.821 4.167
O 0.355 2.196 6.182
C -1.053 -0.788 3.184
C -0.491 -1.819 0.579
C -0.553 0.122 -1.491
S -1.361 3.045 -1.242
O 0.189 -1.094 -3.660
C 0.300 0.130 -5.942
F -1.932 0.989 -6.662
F 1.064 -1.576 -7.596
F 1.937 2.013 -5.931
H 1.829 3.123 6.725
H -2.789 0.312 3.220
H -1.289 -2.347 4.514
H 1.375 -2.694 0.538
H -1.850 -3.286 0.072

Bonds of each atom but hydrogen, with their lengths:
O1: C2 2.272
C2: O1 2.272, O3 2.544, C4 2.844
O3: C2 2.544, H13 1.824
C4: C2 2.844, C5 2.857, H14 2.055, H15 2.063
C5: C4 2.857, C6 2.838, H16 2.061, H17 2.063
C6: C5 2.838, S7 3.043, O8 2.595
S7: C6 3.043
O8: C6 2.595, C9 2.592
C9: O8 2.592, F10 2.498, F11 2.496, F12 2.495
F10: C9 2.498
F11: C9 2.496
F12: C9 2.495

Angles: O1–C2–O3 123°, O1–C2–C4 125°, O3–C2–C4 112°, C2–C4–C5 112°, C4–C5–C6 114°, C5–C6–S7 127°, C5–C6–O8 106°, S7–C6–O8 126°, C6–O8–C9 122°, O8–C9–F10 112°, O8–C9–F11 106°, O8–C9–F12 112°, F10–C9–F11 109°, F10–C9–F12 109°, F11–C9–F12 109°